**Computed geometry and vibrations of CP(C)[C@@H]1CC[C@@H]2CNCCC[C@@H]2C1, C12H24NP (gas phase, Å, at the energy minimum)**

Vibrational wavenumbers, cm⁻¹: 43, 56, 99, 118, 146, 160, 195, 208, 221, 236, 265, 283, 297, 313, 333, 344, 365, 413, 426, 472, 554, 588, 616, 688, 707, 726, 760, 781, 802, 825, 854, 868, 875, 893, 904, 922, 940, 955, 964, 979, 992, 1010, 1032, 1081, 1090, 1105, 1113, 1124, 1151, 1164, 1193, 1203, 1216, 1252, 1258, 1287, 1297, 1305, 1314, 1321, 1328, 1335, 1347, 1362, 1371, 1376, 1380, 1388, 1396, 1403, 1412, 1415, 1465, 1471, 1476, 1484, 1485, 1488, 1491, 1496, 1500, 1502, 1514, 1517, 2977, 2981, 2992, 3013, 3017, 3020, 3020, 3021, 3022, 3022, 3026, 3040, 3058, 3064, 3065, 3069, 3072, 3077, 3093, 3108, 3109, 3129, 3129, 3541
Zero-point energy: 9.470 eV
Entropy at 298.15 K (vibrations below 60 cm^-1 counted as 60): 506.1 J/(mol K)
Rotational constants (GHz): 1.186, 0.338, 0.297

38
CP(C)[C@@H]1CC[C@@H]2CNCCC[C@@H]2C1 C12H24NP
H -2.320 -1.959 3.050
C 0.013 0.815 0.998
H -1.858 1.633 -2.914
H 1.980 -0.835 -3.982
C -1.106 1.126 2.001
H 1.872 0.938 -3.924
H -3.066 0.443 2.578
C -0.547 0.484 -0.389
C 0.553 0.283 -1.431
H -1.225 1.286 -0.692
H 2.759 -1.274 0.738
H 1.123 1.217 -1.537
H -1.230 1.478 -4.549
C -1.706 -1.071 3.222
H 0.951 -1.765 -0.912
H -0.267 2.316 -3.316
C 1.321 0.019 -4.133
C 1.008 -0.250 1.474
C 0.356 -1.562 1.933
H 1.137 -2.324 1.996
H 0.591 1.741 0.883
H -1.631 2.012 1.636
C 1.501 -0.819 -0.959
H 2.312 -0.962 -1.675
H 2.684 0.428 0.314
H -0.661 1.408 2.961
H 0.223 -0.845 3.822
N -0.305 -1.468 3.228
C 2.083 -0.481 0.409
P -0.178 -0.134 -3.079
H 1.016 0.021 -5.179
C -0.950 1.483 -3.496
H 1.515 0.148 2.362
H -1.144 -0.431 -0.354
H -1.934 -0.733 4.234
H -0.370 -1.927 1.203
C -2.129 0.011 2.218
H -2.372 -0.451 1.261